Computed bonds broken and formed (gas phase, 298.15 K, bond dissociation enthalpies in kcal/mol, machine-learned potential, ±0.5 kcal/mol)

C#CC1CCC(C)C1 + chlorine, ClCl -> CC1CCC(Cl)C1 + chloroacetylene, C#CCl; broken C-C in C#CC1CCC(C)C1 121.4, Cl-Cl in chlorine, ClCl 57.8; formed C-Cl in CC1CCC(Cl)C1 83.0, C-Cl in chloroacetylene, C#CCl 109.6; ΔH 179.2 - 192.6 = -13.4 kcal/mol